## Calculated conformers (isolated molecules, atoms numbered as in the SMILES, hydrogens last, from a machine-learned potential, ±0.4 kJ/mol)

### CN(C)[C@@H]1CC[C@](C)(/N=N/c2ccccc2)[C@@H]1OC(F)(F)F

{"conformer": "1", "shape": "C1-N2-C4-C5 -50°; C6-C7-N9-N10 27°; N9-N10-C11-C12 -167°; C7-C17-O18-C19 126°; C17-O18-C19-F20 -61°", "delta_e_kj_per_mol": 0.00}
{"conformer": "2", "shape": "C1-N2-C4-C5 -173°; C6-C7-N9-N10 130°; N9-N10-C11-C12 175°; C7-C17-O18-C19 114°; C17-O18-C19-F20 65°", "delta_e_kj_per_mol": 3.96}
{"conformer": "3", "shape": "C1-N2-C4-C5 57°; C6-C7-N9-N10 18°; N9-N10-C11-C12 177°; C7-C17-O18-C19 141°; C17-O18-C19-F20 173°", "delta_e_kj_per_mol": 5.33}
{"conformer": "4", "shape": "C1-N2-C4-C5 -171°; C6-C7-N9-N10 23°; N9-N10-C11-C12 10°; C7-C17-O18-C19 119°; C17-O18-C19-F20 -59°", "delta_e_kj_per_mol": 7.63}

### O/N=C\CSC1CCCCCC1

{"conformer": "1", "shape": "H13-O1-N2-C3 179°; N2-C3-C4-S5 112°; C3-C4-S5-C6 -69°; C4-S5-C6-C7 -66°", "delta_e_kj_per_mol": 0.00}
{"conformer": "2", "shape": "H13-O1-N2-C3 178°; N2-C3-C4-S5 109°; C3-C4-S5-C6 -69°; C4-S5-C6-C7 -68°", "delta_e_kj_per_mol": 0.48}
{"conformer": "3", "shape": "H13-O1-N2-C3 179°; N2-C3-C4-S5 112°; C3-C4-S5-C6 -68°; C4-S5-C6-C7 164°", "delta_e_kj_per_mol": 1.47}
{"conformer": "4", "shape": "H13-O1-N2-C3 180°; N2-C3-C4-S5 -129°; C3-C4-S5-C6 88°; C4-S5-C6-C7 -58°", "delta_e_kj_per_mol": 4.72}
{"conformer": "5", "shape": "H13-O1-N2-C3 180°; N2-C3-C4-S5 128°; C3-C4-S5-C6 -88°; C4-S5-C6-C7 68°", "delta_e_kj_per_mol": 8.32}

### O=C(OCBr)OC[C@@H]1CO1

{"conformer": "1", "shape": "O1-C2-O3-C4 -5°; C2-O3-C4-Br5 -83°; O1-C2-O6-C7 3°; C2-O6-C7-C8 84°; O6-C7-C8-C9 -100°", "delta_e_kj_per_mol": 0.00}
{"conformer": "2", "shape": "O1-C2-O3-C4 5°; C2-O3-C4-Br5 84°; O1-C2-O6-C7 2°; C2-O6-C7-C8 86°; O6-C7-C8-C9 -99°", "delta_e_kj_per_mol": 1.02}
{"conformer": "3", "shape": "O1-C2-O3-C4 4°; C2-O3-C4-Br5 85°; O1-C2-O6-C7 12°; C2-O6-C7-C8 94°; O6-C7-C8-C9 26°", "delta_e_kj_per_mol": 1.82}
{"conformer": "4", "shape": "O1-C2-O3-C4 -4°; C2-O3-C4-Br5 -84°; O1-C2-O6-C7 0°; C2-O6-C7-C8 -79°; O6-C7-C8-C9 -87°", "delta_e_kj_per_mol": 2.57}
{"conformer": "5", "shape": "O1-C2-O3-C4 6°; C2-O3-C4-Br5 85°; O1-C2-O6-C7 -1°; C2-O6-C7-C8 -172°; O6-C7-C8-C9 -96°", "delta_e_kj_per_mol": 3.49}

### NC(=O)/C=C/c1cccc(-c2ccc(N)cc2)c1

{"conformer": "1", "shape": "H19-N1-C2-O3 3°; N1-C2-C4-C5 -179°; C4-C5-C6-C7 -180°; C9-C10-C11-C12 -141°; C13-C14-N15-H28 156°", "delta_e_kj_per_mol": 0.00}
{"conformer": "2", "shape": "H19-N1-C2-O3 176°; N1-C2-C4-C5 -179°; C4-C5-C6-C7 179°; C9-C10-C11-C12 38°; C13-C14-N15-H28 26°", "delta_e_kj_per_mol": 0.13}
{"conformer": "3", "shape": "H19-N1-C2-O3 -176°; N1-C2-C4-C5 180°; C4-C5-C6-C7 4°; C9-C10-C11-C12 -143°; C13-C14-N15-H28 26°", "delta_e_kj_per_mol": 0.16}

### NC(=O)/C=C\c1cccc(-c2ccc(N)cc2)c1

{"conformer": "1", "shape": "H19-N1-C2-O3 -167°; N1-C2-C4-C5 -53°; C4-C5-C6-C7 139°; C9-C10-C11-C12 34°; C13-C14-N15-H28 156°", "delta_e_kj_per_mol": 0.00}
{"conformer": "2", "shape": "H19-N1-C2-O3 12°; N1-C2-C4-C5 48°; C4-C5-C6-C7 42°; C9-C10-C11-C12 -143°; C13-C14-N15-H28 -27°", "delta_e_kj_per_mol": 2.18}
{"conformer": "3", "shape": "H19-N1-C2-O3 168°; N1-C2-C4-C5 53°; C4-C5-C6-C7 38°; C9-C10-C11-C12 -38°; C13-C14-N15-H28 27°", "delta_e_kj_per_mol": 2.32}
{"conformer": "4", "shape": "H19-N1-C2-O3 8°; N1-C2-C4-C5 169°; C4-C5-C6-C7 156°; C9-C10-C11-C12 36°; C13-C14-N15-H28 -27°", "delta_e_kj_per_mol": 4.43}

### N#Cc1cccc(Cc2ccccc2)n1

{"conformer": "1", "shape": "C6-C7-C8-C9 89°; C7-C8-C9-C10 -106°", "delta_e_kj_per_mol": 0.00}
{"conformer": "2", "shape": "C6-C7-C8-C9 -76°; C7-C8-C9-C10 110°", "delta_e_kj_per_mol": 0.03}